Conformers, calculated (isolated molecules, atoms numbered as in the SMILES, hydrogens last, machine-learned potential, ±0.1 kcal/mol):

OCC[C@@H]1NC[C@H]2C[C@@H]3CCCC[C@@]32N1:

conformer: shape | relative energy (kcal/mol)
1: H16-O1-C2-C3 46°; O1-C2-C3-C4 -63°; C2-C3-C4-N5 63°; hydrogen bond O1-H···N5 2.00 Å | 0.00
2: H16-O1-C2-C3 -69°; O1-C2-C3-C4 45°; C2-C3-C4-N5 163°; hydrogen bond O1-H···N15 2.28 Å | 0.90
3: H16-O1-C2-C3 69°; O1-C2-C3-C4 65°; C2-C3-C4-N5 -170° | 2.85
4: H16-O1-C2-C3 67°; O1-C2-C3-C4 173°; C2-C3-C4-N5 -176° | 3.08
5: H16-O1-C2-C3 62°; O1-C2-C3-C4 -180°; C2-C3-C4-N5 60° | 4.44

c1cc2ccc(/N=N/[C@@]34CN[C@@H]5CCCC[C@@]53SCS4)cc2s1:

1: C5-C6-N7-N8 10°; N7-N8-C9-C10 15°; N11 on C12 axial; S18 on C17 axial; C9 on C17 equatorial | 0.00
2: C5-C6-N7-N8 -11°; N7-N8-C9-C10 125°; N11 on C12 axial; S18 on C17 axial; C9 on C17 equatorial | 0.22
3: C5-C6-N7-N8 161°; N7-N8-C9-C10 124°; N11 on C12 axial; S18 on C17 axial; C9 on C17 equatorial | 0.56
4: C5-C6-N7-N8 -6°; N7-N8-C9-C10 73°; N11 on C12 axial; S18 on C17 axial; C9 on C17 equatorial | 0.63

c1cc2ccc(/N=N/[C@@]34CN[C@H]5CCCC[C@@]53SCS4)cc2s1:

1: C5-C6-N7-N8 -17°; N7-N8-C9-C10 112°; N11 on C12 equatorial; S18 on C17 axial; C9 on C17 equatorial | 0.00
2: C5-C6-N7-N8 161°; N7-N8-C9-C10 113°; N11 on C12 equatorial; S18 on C17 axial; C9 on C17 equatorial | 0.12
3: C5-C6-N7-N8 160°; N7-N8-C9-C10 114° | 1.07

c1cc2ccc(/N=N/[C@@]34CN[C@H]5CCCC[C@]53SCS4)cc2s1:

1: C5-C6-N7-N8 2°; N7-N8-C9-C10 10°; N11 on C12 axial; S18 on C17 axial; C9 on C17 equatorial | 0.00
2: C5-C6-N7-N8 -4°; N7-N8-C9-C10 140°; N11 on C12 axial; S18 on C17 axial; C9 on C17 equatorial | 0.35
3: C5-C6-N7-N8 171°; N7-N8-C9-C10 139°; N11 on C12 axial; S18 on C17 axial; C9 on C17 equatorial | 0.76
4: C5-C6-N7-N8 3°; N7-N8-C9-C10 -163°; N11 on C12 axial; S18 on C17 axial; C9 on C17 equatorial | 1.12

C=C[C@@H](S/C=C/CC(=O)O)C(C)C:

1: C1-C2-C3-S4 120°; C2-C3-S4-C5 -60°; C3-S4-C5-C6 148°; C5-C6-C7-C8 131°; C6-C7-C8-O9 15° | 0.00
2: C1-C2-C3-S4 116°; C2-C3-S4-C5 -66°; C3-S4-C5-C6 143°; C5-C6-C7-C8 132°; C6-C7-C8-O9 14° | 0.04
3: C1-C2-C3-S4 115°; C2-C3-S4-C5 -60°; C3-S4-C5-C6 173°; C5-C6-C7-C8 116°; C6-C7-C8-O9 -120° | 0.25
4: C1-C2-C3-S4 118°; C2-C3-S4-C5 -65°; C3-S4-C5-C6 170°; C5-C6-C7-C8 117°; C6-C7-C8-O9 -118° | 0.86
5: C1-C2-C3-S4 112°; C2-C3-S4-C5 -66°; C3-S4-C5-C6 150°; C5-C6-C7-C8 8°; C6-C7-C8-O9 19° | 1.15

C=C[C@@H](S/C=C\CC(=O)O)C(C)C:

1: C1-C2-C3-S4 113°; C2-C3-S4-C5 -64°; C3-S4-C5-C6 -153°; C5-C6-C7-C8 153°; C6-C7-C8-O9 4° | 0.00
2: C1-C2-C3-S4 116°; C2-C3-S4-C5 -68°; C3-S4-C5-C6 -154°; C5-C6-C7-C8 154°; C6-C7-C8-O9 4° | 0.59
3: C1-C2-C3-S4 114°; C2-C3-S4-C5 -60°; C3-S4-C5-C6 157°; C5-C6-C7-C8 114°; C6-C7-C8-O9 10° | 1.19
4: C1-C2-C3-S4 116°; C2-C3-S4-C5 -69°; C3-S4-C5-C6 -152°; C5-C6-C7-C8 135°; C6-C7-C8-O9 -128° | 1.63